# Heats of reaction, calculated (gas phase, 298.15 K, ±1.8 to 5 kJ/mol)

reaction	ΔH (kJ/mol)	Gibbs energy of reaction (kJ/mol)
CC(=O)Oc1cccc(OCC(C)(C)C)c1 + O[N+](=O)[O-] = CC(=O)Oc1cc(OCC(C)(C)C)cc([N+](=O)[O-])c1 + O	-126	-119
CC(=O)Oc1cccc(OCC(C)(C)C)c1 + ClCl = CC(=O)Oc1cc(OCC(C)(C)C)ccc1Cl + Cl	-117	-114
COC(=O)C1(C(=O)Nc2cccnc2)CCSCN1 + O[N+](=O)[O-] = COC(=O)C1(C(=O)Nc2cccnc2[N+](=O)[O-])CCSCN1 + O	-106	-99
COC(=O)C1(C(=O)Nc2cccnc2)CCSCN1 + O = COC(=O)C1(C(=O)O)CCSCN1 + Nc1cccnc1	26	16
N#CC=CCl + Br = N#CCC(Cl)Br	-52	-8
N#CC=CCl + C=CC=C = N#CC1CC=CCC1Cl	-176	-114
CC(C)c1cc(CO)cc(-c2ccccc2)n1 + C = CO + Cc1cc(-c2ccccc2)nc(C(C)C)c1	16	6
CC(C)c1cc(CO)cc(-c2ccccc2)n1 + ClCl = CC(C)c1cc(CO)cc(-c2ccc(Cl)cc2)n1 + Cl	-125	-122